Bonds broken and formed, calculated (isolated molecules, 298.15 K, bond dissociation enthalpies in kcal/mol, ±0.4 kcal/mol):

O=C=C(Br)CCO + [H][H] (hydrogen) -> CC(Br)=C=O + CO (methanol); broken C-C in O=C=C(Br)CCO 75.9, H-H in [H][H] (hydrogen) 104.1; formed C-H in CC(Br)=C=O 90.6, C-H in CO (methanol) 96.0; ΔH 180.0 - 186.6 = -6.6 kcal/mol